Distorted molecules: computed forces (eV/Å, ±0.009) and positions (Å); atoms in the order of the SMILES, hydrogens last

# COP(OC)OCCC#N

Energy above the relaxed shape: 6.122 eV

Forces:
C1 -3.849 0.959 -6.203
O2 -0.446 2.928 1.687
P3 -7.844 -4.347 -14.108
O4 11.543 -1.851 12.613
C5 -14.658 3.600 -13.828
O6 5.806 2.519 11.635
C7 -3.653 0.347 -0.328
C8 4.464 1.692 1.768
C9 -9.523 0.766 9.387
N10 8.760 -0.312 -7.105
H11 0.808 -1.644 -0.282
H12 4.401 0.222 2.560
H13 -0.511 -1.048 2.637
H14 2.100 -0.473 -0.215
H15 1.340 0.221 1.141
H16 0.803 -0.782 1.541
H17 -0.049 -0.196 -0.093
H18 0.226 -0.466 0.029
H19 0.209 -1.177 -2.547
H20 0.075 -0.957 -0.288

Positions:
C1 1.059 -0.385 -2.043
O2 -0.018 0.029 -1.298
P3 -0.700 -0.945 -0.230
O4 -2.135 -0.105 -0.107
C5 -2.878 0.082 -0.976
O6 -0.004 -1.034 0.959
C7 0.221 0.270 1.660
C8 1.491 0.256 2.249
C9 2.564 0.195 1.137
N10 3.428 0.172 0.490
H11 0.759 -1.338 -2.384
H12 1.961 -0.247 -1.692
H13 1.113 0.227 -3.110
H14 -3.975 0.455 -0.616
H15 -3.315 -0.769 -1.653
H16 -2.734 0.869 -1.837
H17 -0.559 0.351 2.417
H18 0.055 1.105 0.963
H19 1.587 1.130 3.069
H20 1.636 -0.544 2.953

# C=CO[C@@H](/C=C\c1ccncc1)B(O)O

Energy above the relaxed shape: 1.560 eV

Forces:
C1 -0.030 -0.043 -0.072
C2 0.113 0.049 -0.031
O3 0.170 0.328 0.572
C4 -2.206 0.718 -2.449
C5 -0.243 0.008 0.032
C6 0.044 0.004 -0.022
C7 -0.014 -0.031 0.017
C8 -0.014 -0.010 -0.004
C9 0.024 -0.007 0.006
N10 -0.018 -0.010 -0.004
C11 0.049 0.020 0.013
C12 -0.056 -0.023 -0.038
B13 4.355 -8.902 0.736
O14 0.255 4.960 2.762
O15 -1.862 3.006 -0.730
H16 0.035 -0.001 0.004
H17 -0.030 0.021 0.030
H18 -0.015 0.006 0.018
H19 -0.444 0.059 -0.495
H20 0.075 0.034 0.001
H21 0.003 -0.006 -0.002
H22 0.018 0.012 0.005
H23 -0.006 0.009 -0.001
H24 0.002 0.001 -0.002
H25 -0.027 0.065 0.011
H26 -0.092 -0.462 -0.350
H27 -0.088 0.196 -0.010

Positions:
C1 2.810 -0.795 -1.816
C2 2.030 -1.876 -1.824
O3 0.966 -2.143 -1.027
C4 0.626 -1.111 -0.077
C5 -0.726 -1.485 0.442
C6 -1.779 -0.679 0.635
C7 -1.862 0.764 0.376
C8 -3.048 1.294 -0.139
C9 -3.131 2.652 -0.406
N10 -2.135 3.515 -0.184
C11 -1.013 3.009 0.331
C12 -0.825 1.663 0.629
B13 1.548 -0.886 1.053
O14 1.839 0.017 1.859
O15 2.391 -2.226 1.425
H16 2.676 0.042 -1.148
H17 3.622 -0.749 -2.526
H18 2.193 -2.692 -2.515
H19 0.581 -0.149 -0.592
H20 -0.848 -2.542 0.653
H21 -2.701 -1.142 0.968
H22 -3.893 0.649 -0.341
H23 -4.040 3.071 -0.817
H24 -0.219 3.718 0.525
H25 0.098 1.339 1.087
H26 2.464 -0.107 2.577
H27 2.235 -2.930 0.790